# Computed electron affinities of radicals (gas phase, 298.15 K, machine-learned potential, ±0.03 eV)

{"radical": "C=COC(C=CB([O])O)c1ccc(F)cc1", "anion": "C=COC(C=CB([O-])O)c1ccc(F)cc1", "electron_affinity_ev": 3.574}